Computed conformers (gas phase, atoms numbered as in the SMILES, hydrogens last, ±0.1 kcal/mol)

C1CC[C@@H]2C[C@@H](COc3nnns3)CC[C@H]2C1:

conformer: shape | energy above the lowest (kcal/mol)
1: C5-C6-C7-O8 -174°; C6-C7-O8-C9 180°; C7-O8-C9-N10 0°; C5 on C4 equatorial; C15 on C16 equatorial; C3 on C4 equatorial; C7 on C6 axial; C17 on C16 equatorial | 0.00
2: C5-C6-C7-O8 -61°; C6-C7-O8-C9 -179°; C7-O8-C9-N10 0°; C5 on C4 equatorial; C15 on C16 equatorial; C3 on C4 equatorial; C7 on C6 axial; C17 on C16 equatorial | 0.03
3: C5-C6-C7-O8 -177°; C6-C7-O8-C9 81°; C7-O8-C9-N10 2°; C5 on C4 equatorial; C15 on C16 equatorial; C3 on C4 equatorial; C7 on C6 axial; C17 on C16 equatorial | 0.21
4: C5-C6-C7-O8 -61°; C6-C7-O8-C9 179°; C7-O8-C9-N10 -179°; C5 on C4 equatorial; C15 on C16 equatorial; C3 on C4 equatorial; C7 on C6 axial; C17 on C16 equatorial | 2.54
5: C5-C6-C7-O8 65°; C6-C7-O8-C9 -179°; C7-O8-C9-N10 180°; C5 on C4 equatorial; C15 on C16 equatorial; C3 on C4 equatorial; C7 on C6 axial; C17 on C16 equatorial | 3.96

C1CC[C@@H]2C[C@@H](NC3CC3)CC[C@@H]2C1:

1: C5-C6-N7-C8 63°; C6-N7-C8-C9 -96°; C5 on C4 equatorial; C12 on C13 axial; C3 on C4 axial; N7 on C6 equatorial; C14 on C13 equatorial | 0.00
2: C5-C6-N7-C8 -64°; C6-N7-C8-C9 159°; C5 on C4 equatorial; C12 on C13 axial; C3 on C4 axial; N7 on C6 equatorial; C14 on C13 equatorial | 1.03
3: C5-C6-N7-C8 65°; C6-N7-C8-C9 152°; C5 on C4 equatorial; C12 on C13 axial; C3 on C4 axial; N7 on C6 equatorial; C14 on C13 equatorial | 2.13
4: C5-C6-N7-C8 -166°; C6-N7-C8-C9 -169° | 4.73